Bonds broken and formed (computed, gas phase, 298.15 K, bond dissociation enthalpies in kJ/mol, ±2 kJ/mol)

C=CC=CC1CCC1 + ClCl (chlorine) -> Cl (hydrogen chloride) + C=CC=CC1CCC1Cl; broken H-C in C=CC=CC1CCC1 421, Cl-Cl in ClCl (chlorine) 242; formed H-Cl in Cl (hydrogen chloride) 431, C-Cl in C=CC=CC1CCC1Cl 368; ΔH 663 - 799 = -136 kJ/mol